Geometry (computed, isolated molecules, Å, at the energy minimum)

26
C8H13NO3S
O -1.99 0.56 1.59
C -1.04 0.03 0.70
C 2.84 -1.02 -0.93
H -0.35 3.24 2.78
H -0.64 0.81 0.03
H 3.94 -1.37 -2.72
C 1.23 -1.02 0.86
H 2.03 -1.46 1.45
H -2.52 1.01 -1.46
H 0.79 -0.85 -1.14
C -0.46 2.34 2.19
O 3.78 -1.20 -0.18
H -2.45 2.04 2.87
H 0.37 2.00 1.61
C -3.10 0.18 -1.06
C -1.63 1.70 2.26
H -0.13 -0.95 2.43
H -3.76 0.50 -0.25
H -3.67 -0.30 -1.85
C 0.05 -0.70 1.40
N 1.56 -0.84 -0.48
H 2.97 0.11 -2.73
O -1.01 -1.33 -1.54
C 2.99 -0.94 -2.43
H 2.17 -1.45 -2.93
S -1.98 -1.07 -0.44
SMILES: C=CO[C@@H](/C=C\NC(C)=O)[S@@](C)=O

23
C7H12O4
H 2.07 1.55 0.08
C 1.05 -0.69 -1.08
H -2.48 -0.97 2.10
H 0.76 1.85 -2.05
H 0.64 2.08 0.97
H 1.43 0.56 1.40
C 0.29 0.48 -0.45
H -2.76 0.69 2.71
C -0.12 1.45 -1.56
O 1.02 -1.87 1.02
C -0.99 -0.07 0.14
O -1.36 0.56 1.26
H 2.35 -3.38 -0.01
C 1.40 -1.78 -0.12
O -1.65 -0.94 -0.38
H -0.69 2.28 -1.15
H -0.74 0.94 -2.31
O 2.20 -2.71 -0.68
H -3.40 0.18 1.12
H 1.97 -0.33 -1.55
C 1.16 1.21 0.57
H 0.45 -1.14 -1.87
C -2.59 0.08 1.83
SMILES: COC(=O)C(C)(C)CC(=O)O

35
C14H19NO
C 0.15 2.38 -0.46
H 2.19 -0.97 2.82
H 0.24 4.04 0.92
N 2.11 -3.59 3.25
C 1.78 -2.94 2.06
H 1.31 -4.74 1.00
C 0.97 -3.01 -0.21
H -0.61 0.54 0.33
H -4.51 1.43 -1.62
C -0.63 1.07 -0.62
H 0.52 2.72 -2.58
C 0.99 -1.61 -0.30
H -4.82 -0.29 -0.98
O -1.98 1.43 -0.91
H 2.41 -4.55 3.13
C -4.15 0.53 -1.15
C -0.11 0.18 -1.71
C -2.88 0.41 -0.77
C 1.45 -0.90 0.81
H -0.30 2.53 1.66
H 2.74 -3.08 3.85
C 0.55 -0.98 -1.55
H -2.49 -0.49 -0.30
C 1.35 -3.66 0.95
H -0.37 0.49 -2.71
H -1.39 3.44 0.61
H 1.19 2.09 -0.29
H 0.67 4.15 -1.56
C -0.35 3.14 0.76
H -0.93 3.52 -1.94
H 1.54 0.18 0.76
C 0.10 3.24 -1.71
C 1.84 -1.55 1.97
H 0.78 -1.54 -2.45
H 0.64 -3.59 -1.06
SMILES: C=CO[C@@H](/C=C\c1ccc(N)cc1)C(C)C